Calculated bond strengths (isolated molecules, 298.15 K, some bonds left out, from a machine-learned potential, ±2 kJ/mol)

CC(N=O)c1ccc(Cl)cc1:

bond: radicals formed | bond dissociation enthalpy (kJ/mol)
- C-C: methyl radical, [CH3] + O=N[CH]c1ccc(Cl)cc1 | 239.9
- C-N: C[CH]c1ccc(Cl)cc1 + [N]=O | 114.3
- C-C: C[CH]N=O + Clc1cc[c]cc1 | 301.1
- C-Cl: CC(N=O)c1cc[c]cc1 + chlorine atom, [Cl] | 405.6
- C-H: C[C](N=O)c1ccc(Cl)cc1 + hydrogen atom, [H] | 271.6
- C-H: CC(N=O)c1[c]cc(Cl)cc1 + hydrogen atom, [H] | 471.9
- C-H: CC(N=O)c1c[c]c(Cl)cc1 + hydrogen atom, [H] | 479.0

c1cc(C2CCC2)no1:

- C-C: [c]1ccon1 + [CH]1CCC1 | 461.9
- C-H: [c]1cc(C2CCC2)no1 + hydrogen atom, [H] | 494.1
- C-H: [c]1conc1C1CCC1 + hydrogen atom, [H] | 505.8
- C-H: c1cc([C]2CCC2)no1 + hydrogen atom, [H] | 377.0
- C-H: [CH]1CCC1c1ccon1 + hydrogen atom, [H] | 421.5
- C-H: [CH]1CC(c2ccon2)C1 + hydrogen atom, [H] | 419.8

C#CCSCC(C)(Sc1nnno1)P(C)C:

- C-C: [C]#C + [CH2]SCC(C)(Sc1nnno1)P(C)C | 490.5
- C-S: C#C[CH2] + CP(C)C(C)(C[S])Sc1nnno1 | 243.1
- C-S: C#CC[S] + [CH2]C(C)(Sc1nnno1)P(C)C | 305.1
- C-C: C#CCS[CH2] + C[C](Sc1nnno1)P(C)C | 303.8
- C-C: C#CCSC[C](Sc1nnno1)P(C)C + methyl radical, [CH3] | 329.5
- C-S: C#CCSC[C](C)P(C)C + [S]c1nnno1 | 283.2
- C-P: C#CCSC[C](C)Sc1nnno1 + C[P]C | 263.5
- C-P: C#CCSCC(C)([P]C)Sc1nnno1 + methyl radical, [CH3] | 312.7
- C-H: [C]#CCSCC(C)(Sc1nnno1)P(C)C + hydrogen atom, [H] | 558.3
- C-H: C#C[CH]SCC(C)(Sc1nnno1)P(C)C + hydrogen atom, [H] | 348.9
- C-H: C#CCS[CH]C(C)(Sc1nnno1)P(C)C + hydrogen atom, [H] | 380.8
- C-H: C#CCSCC([CH2])(Sc1nnno1)P(C)C + hydrogen atom, [H] | 421.3
- C-H: C#CCSCC(C)(Sc1nnno1)P([CH2])C + hydrogen atom, [H] | 417.5

C=Cc1cc(N(C)C)[nH]n1:

- C-C: vinyl radical, [CH]=C + CN(C)c1c[c]n[nH]1 | 509.0
- C-N: C=Cc1c[c][nH]n1 + C[N]C | 424.2
- C-N: C=Cc1cc([N]C)[nH]n1 + methyl radical, [CH3] | 273.8
- C-H: [CH]=Cc1cc(N(C)C)[nH]n1 + hydrogen atom, [H] | 466.3
- C-H: C=[C]c1cc(N(C)C)[nH]n1 + hydrogen atom, [H] | 449.2
- C-H: C=Cc1[c]c(N(C)C)[nH]n1 + hydrogen atom, [H] | 502.6
- C-H: [CH2]N(C)c1cc(C=C)n[nH]1 + hydrogen atom, [H] | 387.6
- N-H: C=CC1=N[N]C(N(C)C)=C1 + hydrogen atom, [H] | 357.7

CCc1nc(C#N)c[nH]1:

- C-C: methyl radical, [CH3] + [CH2]c1nc(C#N)c[nH]1 | 329.9
- C-C: ethyl radical, [CH2]C + N#Cc1c[nH][c]n1 | 461.6
- C-C: CCc1n[c]c[nH]1 + [C]#N | 580.2
- C-H: [CH2]Cc1nc(C#N)c[nH]1 + hydrogen atom, [H] | 423.6
- C-H: C[CH]c1nc(C#N)c[nH]1 + hydrogen atom, [H] | 366.1
- C-H: CCc1nc(C#N)[c][nH]1 + hydrogen atom, [H] | 508.2
- N-H: CCC1=NC(C#N)=C[N]1 + hydrogen atom, [H] | 400.7

CC(=O)Nc1cncc(C)c1:

- C-C: methyl radical, [CH3] + Cc1cncc(N[C]=O)c1 | 369.6
- C-N: acetyl radical, C[C]=O + Cc1cncc([NH])c1 | 349.5
- C-N: CC([NH])=O + Cc1c[c]cnc1 | 460.0
- C-C: CC(=O)Nc1c[c]cnc1 + methyl radical, [CH3] | 435.1
- C-H: [CH2]C(=O)Nc1cncc(C)c1 + hydrogen atom, [H] | 409.8
- N-H: CC(=O)[N]c1cncc(C)c1 + hydrogen atom, [H] | 405.6
- C-H: CC(=O)Nc1[c]ncc(C)c1 + hydrogen atom, [H] | 443.1
- C-H: CC(=O)Nc1cn[c]c(C)c1 + hydrogen atom, [H] | 452.2
- C-H: [CH2]c1cncc(NC(C)=O)c1 + hydrogen atom, [H] | 376.9
- C-H: CC(=O)Nc1[c]c(C)cnc1 + hydrogen atom, [H] | 471.9

CSCOC(=O)C=CBr:

- C-S: methyl radical, [CH3] + O=C(C=CBr)OC[S] | 306.0
- C-S: C[S] + [CH2]OC(=O)C=CBr | 297.9
- C-O: [CH2]SC + [O]C(=O)C=CBr | 341.4
- C-O: CSC[O] + O=[C]C=CBr | 403.6
- C-C: CSCO[C]=O + [CH]=CBr | 430.5
- C-Br: [CH]=CC(=O)OCSC + bromine atom, [Br] | 336.1
- C-H: [CH2]SCOC(=O)C=CBr + hydrogen atom, [H] | 398.7
- C-H: CS[CH]OC(=O)C=CBr + hydrogen atom, [H] | 392.1
- C-H: CSCOC(=O)[C]=CBr + hydrogen atom, [H] | 471.0
- C-H: CSCOC(=O)C=[C]Br + hydrogen atom, [H] | 455.6

O=C(OCCc1ccccc1)c1cccc(Cl)c1:

- C-O: O=[C]c1cccc(Cl)c1 + [O]CCc1ccccc1 | 424.1
- C-O: [O]C(=O)c1cccc(Cl)c1 + [CH2]Cc1ccccc1 | 382.4
- C-C: [CH2]OC(=O)c1cccc(Cl)c1 + benzyl radical, [CH2]c1ccccc1 | 327.2
- C-C: [CH2]COC(=O)c1cccc(Cl)c1 + phenyl radical, [c]1ccccc1 | 435.9
- C-C: O=[C]OCCc1ccccc1 + Clc1c[c]ccc1 | 450.1
- C-Cl: O=C(OCCc1ccccc1)c1c[c]ccc1 + chlorine atom, [Cl] | 404.8
- C-H: O=C(O[CH]Cc1ccccc1)c1cccc(Cl)c1 + hydrogen atom, [H] | 412.0
- C-H: O=C(OC[CH]c1ccccc1)c1cccc(Cl)c1 + hydrogen atom, [H] | 373.7
- C-H: O=C(OCCc1[c]cccc1)c1cccc(Cl)c1 + hydrogen atom, [H] | 470.3
- C-H: O=C(OCCc1c[c]ccc1)c1cccc(Cl)c1 + hydrogen atom, [H] | 471.0
- C-H: O=C(OCCc1cc[c]cc1)c1cccc(Cl)c1 + hydrogen atom, [H] | 472.6
- C-H: O=C(OCCc1ccccc1)c1[c]ccc(Cl)c1 + hydrogen atom, [H] | 479.8
- C-H: O=C(OCCc1ccccc1)c1c[c]cc(Cl)c1 + hydrogen atom, [H] | 473.5
- C-H: O=C(OCCc1ccccc1)c1cc[c]c(Cl)c1 + hydrogen atom, [H] | 479.2
- C-H: O=C(OCCc1ccccc1)c1[c]c(Cl)ccc1 + hydrogen atom, [H] | 483.7